Relaxed molecules: computed positions (Å); atoms in the order of the SMILES, hydrogens last

atom,x (Å),y (Å),z (Å)
N1,1.643,-2.489,2.877
C2,0.552,-1.921,2.092
C3,0.923,-0.748,1.193
C4,-0.265,-0.206,0.411
C5,0.098,0.976,-0.477
C6,-1.080,1.520,-1.240
C7,-0.854,2.246,-2.533
C8,-1.472,0.872,-2.537
H9,2.055,-1.775,3.464
H10,2.380,-2.811,2.263
H11,0.125,-2.722,1.485
H12,-0.232,-1.611,2.786
H13,1.353,0.050,1.806
H14,1.707,-1.064,0.499
H15,-1.051,0.097,1.109
H16,-0.693,-1.001,-0.206
H17,0.869,0.672,-1.192
H18,0.539,1.769,0.135
H19,-1.895,1.884,-0.628
H20,-1.489,3.085,-2.770
H21,0.167,2.336,-2.877
H22,-0.859,0.050,-2.881
H23,-2.520,0.790,-2.779

SMILES: NCCCCC1CC1

atom,x (Å),y (Å),z (Å)
O1,-1.793,1.815,1.765
C2,-2.518,1.682,0.819
C3,-3.732,2.529,0.514
F4,-3.892,3.495,1.466
O5,-2.384,0.756,-0.142
C6,-1.252,-0.124,-0.001
C7,0.017,0.528,-0.525
C8,1.174,-0.426,-0.409
C9,1.891,-0.523,0.784
C10,2.933,-1.434,0.910
C11,3.272,-2.262,-0.155
C12,2.561,-2.172,-1.348
C13,1.519,-1.261,-1.470
H14,-3.604,2.997,-0.461
H15,-4.617,1.894,0.489
H16,-1.508,-1.005,-0.584
H17,-1.139,-0.397,1.046
H18,0.211,1.430,0.054
H19,-0.134,0.816,-1.566
H20,1.631,0.121,1.614
H21,3.484,-1.495,1.839
H22,4.084,-2.967,-0.059
H23,2.822,-2.809,-2.182
H24,0.972,-1.189,-2.402

SMILES: O=C(CF)OCCc1ccccc1